A relaxed molecule: calculated positions (Å); atoms in the order of the SMILES, hydrogens last

## N#CC/C(=N\O)C(N)=O

14
N#CC/C(=N\O)C(N)=O
N 2.997 0.502 1.310
C 2.246 -0.019 0.604
C 1.290 -0.665 -0.297
C -0.107 -0.168 -0.061
N -0.828 -0.470 0.950
O -0.157 -1.310 1.822
C -0.716 0.741 -1.093
N -1.947 1.206 -0.806
O -0.100 1.004 -2.108
H 1.562 -0.437 -1.326
H 1.330 -1.740 -0.131
H -0.794 -1.444 2.530
H -2.391 0.966 0.060
H -2.384 1.832 -1.455